Computed bond dissociation enthalpy by substituent (gas phase, 298.15 K, from a machine-learned potential, ±1.9 kJ/mol):

substituent: molecule; product; bond dissociation enthalpy (kJ/mol)
- H: C=CC(F)OC(C)=O; C=CC(F)O[C]=O + [CH3]; 397
- difluoromethyl: C=CC(F)OC(=O)CC(F)F; C=CC(F)O[C]=O + [CH2]C(F)F; 394
- 4-pyridyl: C=CC(F)OC(=O)Cc1ccncc1; C=CC(F)O[C]=O + [CH2]c1ccncc1; 340
- propynyl: C=CC(F)OC(=O)CC#CC; C=CC(F)O[C]=O + [CH2]C#CC; 335
- aminomethyl: C=CC(F)OC(=O)CCN; C=CC(F)O[C]=O + [CH2]CN; 398
- fluoro: C=CC(F)OC(=O)CF; C=CC(F)O[C]=O + [CH2]F; 380